# Heats of reaction, computed (isolated molecules, 298.15 K, ±3 kJ/mol)

reaction	type	reaction enthalpy (kJ/mol)	Gibbs energy of reaction (kJ/mol)
CC1CCC(C)CC1 + chlorine (ClCl) -> CC1CCC(C)C(Cl)C1 + hydrogen chloride (Cl)	chlorination of a saturated carbon	-135	-135
CC1CCC(C)CC1 + chlorine (ClCl) -> CC1CCC(C)(Cl)CC1 + hydrogen chloride (Cl)	chlorination of a saturated carbon	-143	-141
CC1CCC(C2CC2)CC1 + chlorine (ClCl) -> CC1(Cl)CCC(C2CC2)CC1 + hydrogen chloride (Cl)	chlorination of a saturated carbon	-143	-139
CC1CCC(C2CC2)CC1 + hydrogen ([H][H]) -> CCCC1CCC(C)CC1	opening of the three-membered ring with hydrogen	-147	-116
CC1CCC(C2CC2)CC1 + chlorine (ClCl) -> CC1CCC(Cl)(C2CC2)CC1 + hydrogen chloride (Cl)	chlorination of a saturated carbon	-139	-134
CC1CCC(C2CC2)CC1 + hydrogen ([H][H]) -> CC1CCC(C(C)C)CC1	opening of the three-membered ring with hydrogen	-149	-115
CC1CCC(CO)CC1 -> C=C1CCC(C)CC1 + water (O)	loss of water	28	-18
CC1CCC(CO)CC1 + chlorine (ClCl) -> CC1CCC(C(O)Cl)CC1 + hydrogen chloride (Cl)	chlorination of a saturated carbon	-146	-142
CC1CCC(CO)CC1 -> CC1CCC(C=O)CC1 + hydrogen ([H][H])	loss of hydrogen from the alcohol	70	33
CC1CCC(CO)CC1 + methane (C) -> CC1CCC(C)CC1 + methanol (CO)	exchange of groups with methane	22	16
CCC1CCC(Br)CC1 + hydrogen chloride (Cl) -> CCC1CCC(Cl)CC1 + hydrogen bromide (Br)	exchange of bromine for chlorine	8	8
CCC1CCC(Br)CC1 -> CCC1CC=CCC1 + hydrogen bromide (Br)	loss of hydrogen bromide	77	31
CCC1CCC(Br)CC1 + methane (C) -> ethane (CC) + CC1CCC(Br)CC1	exchange of groups with methane	9	6
CCC1CCC(Br)CC1 + chlorine (ClCl) -> CC(Cl)C1CCC(Br)CC1 + hydrogen chloride (Cl)	chlorination of a saturated carbon	-132	-128
CCC1CCC(C(=O)O)CC1 -> ethylcyclohexane (CCC1CCCCC1) + carbon dioxide (O=C=O)	loss of carbon dioxide	-21	-65
CCC1CCC(C(=O)O)CC1 + chlorine (ClCl) -> CC(Cl)C1CCC(C(=O)O)CC1 + hydrogen chloride (Cl)	chlorination of a saturated carbon	-131	-128
CCC1CCC(C(=O)O)CC1 + methylamine (CN) -> CCC1CCC(C(=O)NC)CC1 + water (O)	condensation of the acid with methylamine	-27	-25
CCC1CCC(C(=O)O)CC1 + methane (C) -> CCC1CCC(C)CC1 + formic acid (O=CO)	exchange of groups with methane	38	30
CCC1CCC(C(C)(C)C)CC1 + methane (C) -> isobutane (CC(C)C) + CCC1CCC(C)CC1	exchange of groups with methane	7	-1
CCC1CCC(C(C)(C)C)CC1 + chlorine (ClCl) -> CCC1(Cl)CCC(C(C)(C)C)CC1 + hydrogen chloride (Cl)	chlorination of a saturated carbon	-144	-139
CCC1CCC(C(C)(C)C)CC1 + chlorine (ClCl) -> CCC1CCC(C(C)(C)C)CC1Cl + hydrogen chloride (Cl)	chlorination of a saturated carbon	-135	-133
CCC1CCC(C(C)=O)CC1 + hydrogen ([H][H]) -> CCC1CCC(C(C)O)CC1	hydrogenation of the C=O bond	-56	-17
CCC1CCC(C(C)=O)CC1 + methane (C) -> acetaldehyde (CC=O) + CCC1CCC(C)CC1	exchange of groups with methane	35	29
CCC1CCC(C(C)=O)CC1 + hydroxylamine (NO) -> CCC1CCC(C(C)=NO)CC1 + water (O)	oxime formation	-46	-39
CCC1CCC(C(C)=O)CC1 + hydrogen cyanide (C#N) -> CCC1CCC(C(C)(O)C#N)CC1	addition of hydrogen cyanide to the carbonyl group	-45	6
CCC1CCC(C2CC2)CC1 + chlorine (ClCl) -> CC(Cl)C1CCC(C2CC2)CC1 + hydrogen chloride (Cl)	chlorination of a saturated carbon	-133	-129
CCC1CCC(C2CC2)CC1 + hydrogen ([H][H]) -> CCCC1CCC(CC)CC1	opening of the three-membered ring with hydrogen	-147	-116
CCC1CCC(C2CC2)CC1 + hydrogen ([H][H]) -> CCC1CCC(C(C)C)CC1	opening of the three-membered ring with hydrogen	-149	-115
CCC1CCC(C2CC2)CC1 + chlorine (ClCl) -> CCC1CCC(C2CC2Cl)CC1 + hydrogen chloride (Cl)	chlorination of a saturated carbon	-118	-116
CCC1CCC(CCl)CC1 + water (O) -> CCC1CCC(CO)CC1 + hydrogen chloride (Cl)	exchange of chlorine for hydroxyl	29	31
CCC1CCC(CCl)CC1 -> C=C1CCC(CC)CC1 + hydrogen chloride (Cl)	loss of hydrogen chloride	57	13
CCC1CCC(CCl)CC1 + chlorine (ClCl) -> CC(Cl)C1CCC(CCl)CC1 + hydrogen chloride (Cl)	chlorination of a saturated carbon	-132	-128
CCC1CCC(CCl)CC1 + methane (C) -> CCC1CCC(C)CC1 + chloromethane (CCl)	exchange of groups with methane	20	15
CCC1CCC(CN)CC1 + chlorine (ClCl) -> CC(Cl)C1CCC(CN)CC1 + hydrogen chloride (Cl)	chlorination of a saturated carbon	-133	-129
CCC1CCC(CN)CC1 + methane (C) -> ethane (CC) + CC1CCC(CN)CC1	exchange of groups with methane	9	6
CCC1CCC(CN)CC1 + chlorine (ClCl) -> CCC1CCC(CN)CC1Cl + hydrogen chloride (Cl)	chlorination of a saturated carbon	-136	-132
CCC1CCC(CN)CC1 + methane (C) -> CCC1CCC(C)CC1 + methylamine (CN)	exchange of groups with methane	17	10
CCC1CCC(OC(C)=O)CC1 + chlorine (ClCl) -> CCC1CCC(Cl)(OC(C)=O)CC1 + hydrogen chloride (Cl)	chlorination of a saturated carbon	-123	-118
CCC1CCC(OC(C)=O)CC1 + methane (C) -> ethane (CC) + CC(=O)OC1CCC(C)CC1	exchange of groups with methane	9	5
CCC1CCC(OC(C)=O)CC1 + water (O) -> acetic acid (CC(=O)O) + CCC1CCC(O)CC1	hydrolysis of the C(=O)-O bond	18	13
CCC1CCC(OC(C)=O)CC1 + chlorine (ClCl) -> CCC1CCC(OC(C)=O)CC1Cl + hydrogen chloride (Cl)	chlorination of a saturated carbon	-130	-128
CCC1CCC(S(C)(=O)=O)CC1 + methane (C) -> ethane (CC) + CC1CCC(S(C)(=O)=O)CC1	exchange of groups with methane	9	5
CCC1CCC(S(C)(=O)=O)CC1 + chlorine (ClCl) -> CS(=O)(=O)C1CCC(CCCl)CC1 + hydrogen chloride (Cl)	chlorination of a saturated carbon	-121	-117
CCC1CCC(S(C)(=O)=O)CC1 + chlorine (ClCl) -> CC(Cl)C1CCC(S(C)(=O)=O)CC1 + hydrogen chloride (Cl)	chlorination of a saturated carbon	-132	-128